Bond dissociation enthalpies of O=[N+]([O-])CNS(=O)(=O)Cc1ccccc1 (calculated, gas phase, 298.15 K, machine-learned potential, ±3 kJ/mol)

| bond | radicals formed | bond dissociation enthalpy (kJ/mol) |
| --- | --- | --- |
| C-H | O=[N+]([O-])CNS(=O)(=O)Cc1[c]cccc1 + [H] | 476 |
| C-H | O=[N+]([O-])CNS(=O)(=O)Cc1cc[c]cc1 + [H] | 473 |
| C-H | O=[N+]([O-])CNS(=O)(=O)Cc1c[c]ccc1 + [H] | 473 |
| C-C | [CH2]S(=O)(=O)NC[N+](=O)[O-] + [c]1ccccc1 | 446 |
| N-H | O=[N+]([O-])C[N]S(=O)(=O)Cc1ccccc1 + [H] | 446 |
| C-H | O=[N+]([O-])CNS(=O)(=O)[CH]c1ccccc1 + [H] | 383 |
| C-N | [CH2][N+](=O)[O-] + [NH]S(=O)(=O)Cc1ccccc1 | 378 |
| C-H | O=[N+]([O-])[CH]NS(=O)(=O)Cc1ccccc1 + [H] | 371 |
| N-S | [NH]C[N+](=O)[O-] + O=[S](=O)Cc1ccccc1 | 312 |
| C-S | O=[N+]([O-])CN[S](=O)=O + [CH2]c1ccccc1 | 273 |
| C-N | O=[N+][O-] + [CH2]NS(=O)(=O)Cc1ccccc1 | 244 |